## Computed reaction enthalpies from bond strengths (isolated molecules, 298.15 K, bond dissociation enthalpies in kJ/mol, from a machine-learned potential, ±2 kJ/mol)

C#CC1CC(C=O)C(=O)O1 + OO → C#CC1CC(C(=O)O)C(=O)O1 + O; broken C-H in C#CC1CC(C=O)C(=O)O1 386, O-O in OO 210; formed C-O in C#CC1CC(C(=O)O)C(=O)O1 467, H-O in O 496; ΔH 596 - 963 = -367 kJ/mol

C#CC1CC(CN)C(=O)O1 + ClCl → NCCl + C#CC1CC(Cl)C(=O)O1; broken C-C in C#CC1CC(CN)C(=O)O1 336, Cl-Cl in ClCl 242; formed C-Cl in NCCl 343, C-Cl in C#CC1CC(Cl)C(=O)O1 318; ΔH 578 - 661 = -83 kJ/mol

C#CC1CC(CN)OC1=O + OO → C#CC1CC(O)OC1=O + NCO; broken C-C in C#CC1CC(CN)OC1=O 350, O-O in OO 210; formed C-O in C#CC1CC(O)OC1=O 423, C-O in NCO 387; ΔH 560 - 810 = -250 kJ/mol

C#CC1CC(Cc2ccccc2)OC1=O + Br → O=C1OC(Cc2ccccc2)CC1Br + C#C; broken C-C in C#CC1CC(Cc2ccccc2)OC1=O 491, Br-H in Br 365; formed C-Br in O=C1OC(Cc2ccccc2)CC1Br 260, C-H in C#C 557; ΔH 856 - 817 = 39 kJ/mol

C#CC1CC(N(C)C)C(=O)O1 + C → C#CC1CC(C)C(=O)O1 + CNC; broken C-N in C#CC1CC(N(C)C)C(=O)O1 308, C-H in C 438; formed C-C in C#CC1CC(C)C(=O)O1 360, N-H in CNC 393; ΔH 746 - 753 = -7 kJ/mol

C#CC1CC(O)OC1=O + CCl → C#CC + O=C1OC(O)CC1Cl; broken C-C in C#CC1CC(O)OC1=O 490, C-Cl in CCl 350; formed C-C in C#CC 528, C-Cl in O=C1OC(O)CC1Cl 315; ΔH 840 - 843 = -3 kJ/mol